Vibrations, computed (gas phase, harmonic)

**CC(C)(Cc1ccccc1)C(N)=O, C11H15NO**

Vibrational wavenumbers, cm⁻¹: 33, 51, 89, 93, 192, 242, 255, 258, 292, 307, 333, 350, 388, 395, 415, 462, 515, 554, 580, 612, 629, 710, 715, 761, 786, 835, 866, 875, 924, 943, 960, 991, 993, 1008, 1019, 1033, 1052, 1098, 1100, 1158, 1174, 1198, 1202, 1236, 1239, 1281, 1335, 1347, 1367, 1388, 1397, 1423, 1482, 1488, 1496, 1500, 1514, 1528, 1533, 1627, 1631, 1654, 1747, 3029, 3034, 3041, 3102, 3104, 3108, 3109, 3136, 3167, 3178, 3187, 3195, 3206, 3608, 3748
Zero-point energy: 6.547 eV
Entropy at 298.15 K (vibrations below 60 cm^-1 counted as 60): 462.4 J/(mol K)
Rotational constants (GHz): 1.417, 0.568, 0.502

**CC(C)(Cc1ccccc1)CC(F)(F)F, C12H15F3**

Vibrational wavenumbers, cm⁻¹: 35, 49, 64, 95, 144, 170, 230, 258, 268, 278, 308, 320, 343, 366, 400, 417, 433, 470, 506, 543, 557, 610, 629, 683, 716, 744, 803, 835, 852, 866, 890, 912, 940, 951, 965, 993, 1007, 1007, 1020, 1037, 1052, 1092, 1112, 1144, 1169, 1177, 1202, 1232, 1239, 1261, 1283, 1302, 1335, 1340, 1366, 1370, 1405, 1412, 1430, 1479, 1487, 1491, 1495, 1502, 1512, 1522, 1534, 1631, 1654, 3029, 3035, 3040, 3061, 3104, 3105, 3110, 3113, 3115, 3123, 3172, 3179, 3188, 3196, 3207
Zero-point energy: 6.740 eV
Entropy at 298.15 K (vibrations below 60 cm^-1 counted as 60): 491.0 J/(mol K)
Rotational constants (GHz): 0.992, 0.398, 0.324

**CC(C)(Cc1ccccc1)C[N+](=O)[O-], C11H15NO2**

Vibrational wavenumbers, cm⁻¹: 35, 57, 80, 94, 134, 171, 241, 253, 265, 280, 297, 344, 376, 414, 420, 435, 491, 504, 611, 629, 638, 717, 738, 766, 818, 836, 869, 903, 924, 931, 946, 954, 966, 996, 1011, 1019, 1027, 1047, 1052, 1102, 1160, 1174, 1197, 1203, 1230, 1240, 1288, 1299, 1339, 1360, 1366, 1373, 1407, 1415, 1429, 1479, 1485, 1488, 1491, 1499, 1510, 1520, 1534, 1604, 1631, 1654, 3032, 3035, 3041, 3094, 3096, 3109, 3115, 3117, 3118, 3166, 3170, 3181, 3190, 3197, 3207
Zero-point energy: 6.673 eV
Entropy at 298.15 K (vibrations below 60 cm^-1 counted as 60): 476.1 J/(mol K)
Rotational constants (GHz): 1.266, 0.455, 0.373